# Electron affinities of radicals, calculated (isolated molecules, 298.15 K, ±2 kJ/mol)

{"radical": "[NH]CC1CCCCOC1", "anion": "[NH-]CC1CCCCOC1", "electron_affinity_kj_per_mol": 87}
{"radical": "CSC(N)C1C[N]1", "anion": "CSC(N)C1C[N-]1", "electron_affinity_kj_per_mol": 137}
{"radical": "CN(C)CC=N[O]", "anion": "CN(C)CC=N[O-]", "electron_affinity_kj_per_mol": 152}
{"radical": "NCC1CC[C](C=O)C1", "anion": "NCC1CC[C-](C=O)C1", "electron_affinity_kj_per_mol": 154}
{"radical": "CC(=O)CC(=O)[C](F)F", "anion": "CC(=O)CC(=O)[C-](F)F", "electron_affinity_kj_per_mol": 210}
{"radical": "C#CCC(F)OC([CH2])=O", "anion": "C#CCC(F)OC([CH2-])=O", "electron_affinity_kj_per_mol": 211}
{"radical": "CC([CH]C#N)S(C)(=O)=O", "anion": "CC([CH-]C#N)S(C)(=O)=O", "electron_affinity_kj_per_mol": 229}
{"radical": "C[C](CC#N)S(C)(=O)=O", "anion": "C[C-](CC#N)S(C)(=O)=O", "electron_affinity_kj_per_mol": 230}
{"radical": "[CH2]C(=O)CC(=O)C(F)F", "anion": "[CH2-]C(=O)CC(=O)C(F)F", "electron_affinity_kj_per_mol": 245}
{"radical": "[CH2]S(=O)(=O)C(C)CC#N", "anion": "[CH2-]S(=O)(=O)C(C)CC#N", "electron_affinity_kj_per_mol": 268}
{"radical": "CC(=O)[CH]C(=O)C(F)F", "anion": "CC(=O)[CH-]C(=O)C(F)F", "electron_affinity_kj_per_mol": 317}
{"radical": "[C]#CCC(F)OC(C)=O", "anion": "[C-]#CCC(F)OC(C)=O", "electron_affinity_kj_per_mol": 318}